Computed positions (Å), a relaxed molecule. Atoms in the order of the SMILES, hydrogens last

atom x y z
N1 0.473 -1.483 2.059
N2 0.052 -1.033 1.107
C3 -0.427 -0.515 0.016
C4 0.195 0.718 -0.501
F5 0.647 0.541 -1.773
F6 -0.711 1.732 -0.576
H7 -1.259 -1.010 -0.450
H8 1.028 1.050 0.117

Bonds of each atom but hydrogen, with their lengths:
N1: N2 1.134
N2: N1 1.134, C3 1.299
C3: N2 1.299, C4 1.475, H7 1.074
C4: C3 1.475, F5 1.361, F6 1.362, H8 1.089
F5: C4 1.361
F6: C4 1.362

Double bonds: N1=N2, N2=C3

SMILES: [N-]=[N+]=CC(F)F